Molecules relaxed and distorted, calculated positions (Å). Atoms in the order of the SMILES, hydrogens last

CSSCCl:

0.847 eV higher:
atom x y z
C1 1.800 -0.261 -0.463
S2 0.776 -0.624 1.417
S3 -0.887 -1.198 0.512
C4 -1.829 0.324 0.427
Cl5 -1.474 1.344 -0.996
H6 1.368 0.589 -0.979
H7 1.757 -1.150 -1.085
H8 2.835 -0.052 -0.199
H9 -1.640 0.927 1.308
H10 -2.877 0.041 0.371

Relaxed:
atom x y z
C1 1.800 -0.261 -0.463
S2 0.947 -0.563 1.103
S3 -0.887 -1.198 0.512
C4 -1.829 0.324 0.427
Cl5 -1.474 1.344 -0.996
H6 1.368 0.589 -0.979
H7 1.757 -1.150 -1.085
H8 2.835 -0.052 -0.199
H9 -1.640 0.927 1.308
H10 -2.877 0.041 0.371

O=C(O)N(Br)C(F)F:

Relaxed:
atom x y z
O1 0.521 0.840 1.550
C2 0.503 0.887 0.345
O3 1.079 1.843 -0.388
N4 -0.140 -0.045 -0.439
Br5 -0.053 -0.031 -2.279
C6 -0.710 -1.195 0.168
F7 -0.025 -2.307 -0.173
F8 -1.969 -1.375 -0.272
H9 1.486 2.445 0.246
H10 -0.695 -1.063 1.244

0.175 eV higher:
atom x y z
O1 0.553 0.808 1.540
C2 0.462 0.861 0.369
O3 1.056 1.835 -0.412
N4 -0.140 -0.054 -0.445
Br5 -0.027 -0.041 -2.260
C6 -0.691 -1.175 0.143
F7 -0.025 -2.306 -0.138
F8 -1.966 -1.359 -0.273
H9 1.472 2.448 0.253
H10 -0.682 -1.063 1.236

C=C(C)CC(=N)C(C)=O:

Relaxed:
atom x y z
C1 2.141 1.600 0.734
C2 1.225 1.237 -0.166
C3 1.560 1.029 -1.614
C4 -0.201 0.981 0.223
C5 -0.521 -0.494 0.332
N6 0.315 -1.445 0.464
C7 -1.988 -0.861 0.314
C8 -2.348 -2.306 0.501
O9 -2.817 0.011 0.155
H10 1.877 1.750 1.773
H11 3.171 1.770 0.450
H12 1.310 0.015 -1.929
H13 2.618 1.200 -1.806
H14 0.979 1.709 -2.238
H15 -0.893 1.424 -0.495
H16 -0.430 1.440 1.186
H17 1.269 -1.077 0.478
H18 -1.898 -2.904 -0.290
H19 -3.428 -2.405 0.489
H20 -1.936 -2.673 1.439

7.906 eV higher:
atom x y z
C1 2.172 1.711 0.753
C2 1.274 1.255 -0.275
C3 1.495 1.064 -1.505
C4 -0.297 1.005 0.174
C5 -0.696 -0.559 0.345
N6 0.288 -1.514 0.488
C7 -2.188 -0.785 0.461
C8 -2.553 -2.273 0.599
O9 -2.615 0.059 0.160
H10 1.966 1.720 1.939
H11 3.087 1.862 0.247
H12 1.267 0.067 -2.058
H13 2.489 1.196 -1.678
H14 1.082 1.579 -2.337
H15 -0.781 1.532 -0.693
H16 -0.433 1.346 1.098
H17 1.276 -0.992 0.437
H18 -1.909 -2.847 -0.176
H19 -3.638 -2.502 0.639
H20 -2.024 -2.780 1.459

O=C[C@H](Nc1ccncc1)C(=O)O:

10.295 eV higher:
atom x y z
O1 -1.826 -2.839 -1.000
C2 -2.198 -1.661 -1.225
C3 -1.516 -0.482 -0.645
N4 -0.484 -0.841 0.334
C5 0.541 -0.139 0.505
C6 2.038 -0.559 0.863
C7 3.142 0.295 0.773
N8 3.022 1.513 0.714
C9 2.195 2.064 0.172
C10 0.869 1.294 -0.046
C11 -2.504 0.391 -0.374
O12 -3.374 0.927 -0.976
O13 -2.508 0.616 0.978
H14 -3.043 -1.596 -1.957
H15 -0.998 0.097 -1.584
H16 -0.292 -1.915 0.275
H17 1.852 -1.792 1.000
H18 4.011 -0.386 1.455
H19 2.123 2.903 0.063
H20 -0.196 1.939 -0.419
H21 -1.800 -0.087 1.497

Relaxed:
atom x y z
O1 -1.689 -2.795 -1.044
C2 -2.065 -1.686 -1.323
C3 -1.391 -0.442 -0.766
N4 -0.399 -0.817 0.203
C5 0.775 -0.067 0.315
C6 1.937 -0.656 0.814
C7 3.072 0.122 0.956
N8 3.139 1.421 0.646
C9 2.020 1.971 0.175
C10 0.823 1.288 -0.008
C11 -2.497 0.457 -0.201
O12 -3.309 0.976 -0.914
O13 -2.496 0.573 1.126
H14 -2.918 -1.495 -1.987
H15 -0.974 0.099 -1.623
H16 -0.256 -1.820 0.208
H17 1.953 -1.704 1.083
H18 3.982 -0.323 1.338
H19 2.072 3.024 -0.069
H20 -0.042 1.818 -0.379
H21 -1.737 0.056 1.448

O=C(/C=C(\O)C(F)F)COc1ccccc1:

7.945 eV higher:
atom x y z
O1 -0.644 1.889 2.192
C2 -0.195 1.500 1.187
C3 -0.691 1.621 0.063
C4 -2.130 1.742 0.013
O5 -2.799 2.070 0.843
C6 -2.906 1.828 -1.500
F7 -3.268 3.159 -1.684
F8 -2.077 1.381 -2.607
C9 1.468 1.341 1.079
O10 1.842 0.638 0.010
C11 1.627 -0.714 -0.008
C12 0.835 -1.426 0.884
C13 0.639 -2.829 0.651
C14 1.255 -3.417 -0.285
C15 1.849 -2.556 -1.348
C16 2.085 -1.402 -1.220
H17 -0.309 1.392 -0.863
H18 -2.159 2.084 1.712
H19 -3.785 1.176 -1.231
H20 1.645 0.695 2.046
H21 1.874 2.135 1.251
H22 0.360 -1.009 1.740
H23 0.007 -3.360 1.330
H24 0.879 -4.434 -0.632
H25 2.323 -3.100 -2.144
H26 2.568 -0.786 -1.778

Relaxed:
atom x y z
O1 -0.673 1.831 2.263
C2 -0.097 1.570 1.202
C3 -0.777 1.549 -0.072
C4 -2.102 1.818 -0.113
O5 -2.852 2.098 0.940
C6 -2.910 1.822 -1.384
F7 -3.312 3.088 -1.651
F8 -2.164 1.400 -2.425
C9 1.397 1.307 1.249
O10 1.899 0.641 0.115
C11 1.595 -0.689 -0.011
C12 0.827 -1.409 0.899
C13 0.586 -2.762 0.660
C14 1.096 -3.391 -0.465
C15 1.859 -2.654 -1.370
C16 2.110 -1.311 -1.148
H17 -0.241 1.319 -0.978
H18 -2.240 2.086 1.717
H19 -3.796 1.193 -1.299
H20 1.630 0.782 2.176
H21 1.898 2.274 1.271
H22 0.412 -0.946 1.782
H23 -0.009 -3.319 1.370
H24 0.903 -4.438 -0.639
H25 2.262 -3.130 -2.252
H26 2.699 -0.724 -1.838

OC/N=C/[SiH3]:

1.591 eV higher:
atom x y z
O1 0.700 1.969 -1.845
C2 0.850 0.626 -1.470
N3 -0.238 0.393 -0.703
C4 0.209 -0.417 0.518
Si5 -1.068 -0.972 1.777
H6 -0.232 2.103 -2.036
H7 0.728 -0.043 -2.327
H8 1.863 0.526 -1.072
H9 1.271 -0.677 0.644
H10 -0.558 -0.700 3.135
H11 -1.277 -2.427 1.641
H12 -2.324 -0.247 1.535

Relaxed:
atom x y z
O1 0.700 1.969 -1.845
C2 0.850 0.626 -1.470
N3 -0.164 0.258 -0.499
C4 0.209 -0.417 0.518
Si5 -1.068 -0.972 1.777
H6 -0.232 2.103 -2.036
H7 0.728 -0.043 -2.327
H8 1.863 0.526 -1.072
H9 1.271 -0.677 0.644
H10 -0.558 -0.700 3.135
H11 -1.277 -2.427 1.641
H12 -2.324 -0.247 1.535

CS(=O)(=O)/C(O)=C/C(=O)Cc1ccco1:

Relaxed:
atom x y z
C1 -1.283 -2.227 -2.994
S2 -1.475 -2.367 -1.249
O3 -0.254 -2.843 -0.676
O4 -2.716 -3.021 -0.978
C5 -1.652 -0.655 -0.756
O6 -2.635 -0.029 -1.381
C7 -0.848 -0.131 0.191
C8 -1.074 1.242 0.622
O9 -1.957 1.936 0.119
C10 -0.210 1.799 1.736
C11 1.223 1.454 1.586
C12 2.087 0.694 2.305
C13 3.334 0.725 1.600
C14 3.127 1.498 0.508
O15 1.845 1.952 0.480
H16 -0.370 -1.677 -3.206
H17 -2.158 -1.731 -3.401
H18 -1.211 -3.248 -3.363
H19 -2.648 0.883 -0.990
H20 -0.060 -0.733 0.614
H21 -0.369 2.876 1.768
H22 -0.570 1.373 2.676
H23 1.863 0.176 3.221
H24 4.254 0.239 1.873
H25 3.755 1.812 -0.304

9.860 eV higher:
atom x y z
C1 -1.181 -2.170 -3.008
S2 -1.615 -2.411 -1.187
O3 -0.064 -2.778 -0.657
O4 -2.796 -2.961 -1.002
C5 -1.601 -0.583 -0.689
O6 -2.565 -0.140 -1.511
C7 -0.758 -0.069 0.204
C8 -1.108 1.283 0.699
O9 -1.961 1.793 0.207
C10 -0.252 1.839 1.686
C11 1.323 1.329 1.733
C12 2.121 0.546 2.223
C13 3.458 0.790 1.637
C14 3.098 1.530 0.440
O15 1.750 1.971 0.289
H16 -0.478 -1.663 -3.142
H17 -2.043 -1.630 -3.554
H18 -1.089 -3.261 -3.442
H19 -2.821 0.917 -0.993
H20 -0.051 -0.754 0.592
H21 -0.394 2.938 1.696
H22 -0.542 1.342 2.555
H23 1.962 0.354 3.122
H24 4.171 0.193 1.745
H25 3.736 1.807 -0.483

NCC(=O)/C=C(\O)Cc1ccccc1:

10.182 eV higher:
atom x y z
N1 2.229 -2.694 -2.975
C2 1.354 -1.589 -2.335
C3 1.260 -2.146 -0.856
O4 1.327 -3.248 -0.354
C5 0.439 -0.961 -0.178
C6 0.034 -1.178 1.167
O7 0.190 -2.499 2.011
C8 -0.552 -0.189 1.994
C9 -1.111 1.119 1.423
C10 0.016 2.201 1.464
C11 -0.339 3.440 0.577
C12 -1.481 3.380 0.046
C13 -2.340 2.295 -0.027
C14 -2.264 1.252 0.756
H15 3.162 -3.266 -2.365
H16 1.619 -3.641 -3.042
H17 2.112 -0.818 -2.244
H18 0.483 -1.596 -2.692
H19 0.262 -0.093 -0.541
H20 0.863 -2.978 1.118
H21 -1.529 -0.562 2.296
H22 -0.060 -0.142 2.822
H23 0.932 2.003 1.883
H24 0.580 4.302 0.689
H25 -1.680 4.392 -0.586
H26 -3.201 2.505 -0.461
H27 -2.930 0.631 0.758

Relaxed:
atom x y z
N1 2.203 -2.806 -3.017
C2 1.480 -1.766 -2.319
C3 1.125 -2.059 -0.872
O4 1.422 -3.150 -0.372
C5 0.438 -1.025 -0.132
C6 0.090 -1.221 1.167
O7 0.353 -2.351 1.813
C8 -0.621 -0.221 2.031
C9 -0.913 1.089 1.359
C10 0.027 2.119 1.378
C11 -0.225 3.320 0.724
C12 -1.422 3.505 0.042
C13 -2.367 2.484 0.022
C14 -2.112 1.286 0.677
H15 3.066 -3.000 -2.526
H16 1.675 -3.668 -2.972
H17 2.055 -0.839 -2.340
H18 0.549 -1.548 -2.849
H19 0.204 -0.088 -0.613
H20 0.817 -2.936 1.161
H21 -1.543 -0.695 2.374
H22 -0.004 -0.073 2.919
H23 0.960 1.977 1.907
H24 0.513 4.110 0.749
H25 -1.619 4.438 -0.466
H26 -3.302 2.624 -0.502
H27 -2.848 0.493 0.658